## Proton affinities (calculated, isolated molecules, 298.15 K, ±2 kJ/mol)

### N#Cc1cocc1C1CC1

ion formed: atom | proton affinity (kJ/mol)
[NH+]#Cc1cocc1C1CC1: N | 814.0

### CS(=O)(=O)COc1cccc(S)c1

CS(=O)(=[OH+])COc1cccc(S)c1: O | 811.0
CS(=O)(=O)COc1cccc([SH2+])c1: S | 799.2
CS(=O)(=O)C[OH+]c1cccc(S)c1: O | 779.5

### CC(=O)c1cocc1N(C)C

CC(=O)c1cocc1[NH+](C)C: N | 965.5